**Calculated proton affinities (gas phase, 298.15 K, machine-learned potential, ±0.4 kcal/mol)**

CCC(Br)CC(C)=O

ion formed	atom	proton affinity (kcal/mol)
CCC(Br)CC(C)=[OH+]	O	200.4

CCC(Br)CCN(C)C

ion formed	atom	proton affinity (kcal/mol)
CCC(Br)CC[NH+](C)C	N	233.3

CCC(Br)CN

ion formed	atom	proton affinity (kcal/mol)
CCC(Br)C[NH3+]	N	217.6

CCC(Br)COC

ion formed	atom	proton affinity (kcal/mol)
CCC(Br)C[OH+]C	O	196.5

CCC(Br)N(C)C

ion formed	atom	proton affinity (kcal/mol)
CCC(Br)[NH+](C)C	N	216.5